Computed positions (Å), relaxed molecules. Atoms in the order of the SMILES, hydrogens last

28
C13H10F3NO
N -1.208 0.615 5.214
C -0.838 0.529 3.871
C -1.238 1.505 2.957
C -0.924 1.383 1.612
C -0.200 0.289 1.132
C 0.132 0.160 -0.301
C 1.361 -0.367 -0.707
C 1.678 -0.499 -2.053
C 0.752 -0.098 -3.000
O 1.084 -0.171 -4.360
C 0.787 -1.330 -4.976
F -0.517 -1.611 -4.937
F 1.425 -2.372 -4.442
F 1.152 -1.220 -6.239
C -0.472 0.436 -2.635
C -0.776 0.559 -1.286
C 0.198 -0.681 2.055
C -0.115 -0.568 3.400
H -1.395 1.549 5.536
H -0.600 0.121 5.845
H -1.797 2.365 3.304
H -1.226 2.164 0.928
H 2.090 -0.654 0.038
H 2.632 -0.895 -2.369
H -1.172 0.739 -3.400
H -1.741 0.951 -0.994
H 0.739 -1.553 1.713
H 0.188 -1.344 4.092

SMILES: Nc1ccc(-c2ccc(OC(F)(F)F)cc2)cc1

---

24
C9H10O4S
C -1.771 2.120 3.081
S -0.736 0.702 2.894
O -1.582 -0.446 2.757
O 0.270 0.749 3.914
C 0.064 0.985 1.355
C -0.297 0.287 0.285
C 0.351 0.423 -1.055
C -0.644 0.969 -2.079
O -1.720 1.420 -1.785
C 0.890 -0.884 -1.536
C 0.767 -2.164 -1.108
C 1.511 -2.966 -2.036
C 2.021 -2.110 -2.951
O 1.652 -0.829 -2.666
H -2.503 2.129 2.279
H -1.154 3.014 3.067
H -2.255 2.011 4.049
H 0.864 1.714 1.372
H -1.113 -0.419 0.378
H 1.174 1.143 -1.012
H -0.301 0.921 -3.126
H 0.229 -2.497 -0.239
H 1.645 -4.032 -2.016
H 2.637 -2.236 -3.821

SMILES: CS(=O)(=O)/C=C/[C@H](C=O)c1ccco1

---

17
C6H5F3O3
C 0.234 -1.643 2.847
C -0.113 -1.185 1.790
C -0.502 -0.601 0.507
C 0.726 -0.160 -0.265
O 0.250 0.211 -1.566
C 1.175 0.741 -2.379
F 2.187 -0.104 -2.610
F 1.713 1.857 -1.886
F 0.598 1.025 -3.530
C -1.416 0.593 0.758
O -1.040 1.724 0.882
O -2.698 0.211 0.844
H 0.531 -2.054 3.781
H -1.052 -1.339 -0.076
H 1.188 0.697 0.221
H 1.435 -0.980 -0.351
H -3.213 1.006 1.037

SMILES: C#C[C@H](COC(F)(F)F)C(=O)O

---

18
C9H6FNO
N 4.258 1.644 1.631
C 3.234 1.112 1.542
C 1.963 0.432 1.404
O 0.870 0.995 2.121
C 0.843 1.083 0.697
C -0.179 0.282 -0.016
C -0.496 0.591 -1.336
C -1.428 -0.165 -2.036
C -2.037 -1.222 -1.385
F -2.944 -1.954 -2.050
C -1.753 -1.547 -0.071
C -0.817 -0.786 0.614
H 2.014 -0.649 1.408
H 1.027 2.080 0.313
H -0.012 1.427 -1.823
H -1.687 0.056 -3.060
H -2.264 -2.375 0.398
H -0.591 -1.005 1.648

SMILES: N#C[C@H]1O[C@@H]1c1ccc(F)cc1

---

17
C6H9ClS
C 0.973 1.417 2.407
C 0.342 0.625 1.527
C 0.330 0.944 0.105
C -0.272 0.204 -0.839
S -0.390 0.706 -2.504
C -0.427 -0.910 -3.301
C -0.390 -0.582 2.020
Cl 0.426 -2.110 1.538
H 1.494 2.307 2.082
H 0.984 1.185 3.462
H 0.844 1.853 -0.186
H -0.758 -0.735 -0.598
H -0.620 -0.737 -4.356
H 0.524 -1.421 -3.185
H -1.231 -1.515 -2.889
H -0.433 -0.591 3.104
H -1.397 -0.640 1.615

SMILES: C=C(/C=C/SC)CCl

---

19
C7H8F2O2
C 2.656 -1.370 1.330
C 1.606 -0.805 0.719
C 0.428 -1.596 0.378
C -0.761 -1.199 -0.082
O -1.046 0.129 -0.294
C -2.252 0.421 -0.871
C -2.383 1.900 -1.052
O -3.056 -0.411 -1.179
C 1.646 0.658 0.364
F 1.635 0.800 -0.990
F 2.791 1.234 0.808
H 2.641 -2.422 1.577
H 3.530 -0.797 1.591
H 0.526 -2.663 0.531
H -1.565 -1.880 -0.309
H -2.237 2.402 -0.098
H -3.362 2.128 -1.455
H -1.606 2.247 -1.731
H 0.810 1.223 0.764

SMILES: C=C(/C=C\OC(C)=O)C(F)F

---

29
C10H17ClO
C 1.016 -3.525 -2.176
C 0.073 -2.498 -1.604
O -1.075 -2.771 -1.331
C 0.638 -1.106 -1.414
C -0.257 -0.160 -0.631
C 0.234 1.282 -0.744
C -0.661 2.243 0.032
C -0.800 1.855 1.504
C 0.479 2.060 2.299
Cl 0.970 3.782 2.349
C -1.250 0.393 1.620
C -0.357 -0.567 0.838
H 0.492 -4.461 -2.339
H 1.847 -3.684 -1.488
H 1.441 -3.166 -3.113
H 0.827 -0.710 -2.419
H 1.622 -1.188 -0.944
H -1.263 -0.216 -1.060
H 1.264 1.342 -0.376
H 0.268 1.580 -1.795
H -1.657 2.231 -0.418
H -0.287 3.264 -0.050
H -1.562 2.490 1.961
H 1.324 1.519 1.883
H 0.340 1.755 3.333
H -2.267 0.318 1.228
H -1.296 0.097 2.670
H -0.753 -1.579 0.913
H 0.650 -0.583 1.269

SMILES: CC(=O)C[C@@H]1CC[C@H](CCl)CC1

---

26
C13H12O
C 1.050 -2.011 -1.566
C 0.097 -1.068 -1.494
C -0.843 -0.845 -2.581
C -1.837 0.062 -2.659
C -2.220 1.032 -1.695
C -2.625 1.889 -0.943
C -3.068 2.905 0.003
O -0.092 -0.236 -0.428
C 0.781 -0.361 0.634
C 0.447 -1.191 1.693
C 1.302 -1.270 2.789
C 2.476 -0.526 2.815
C 2.798 0.302 1.744
C 1.950 0.388 0.646
H 1.112 -2.615 -2.457
H 1.755 -2.185 -0.769
H -0.704 -1.504 -3.427
H -2.425 0.061 -3.569
H -4.152 2.900 0.098
H -2.765 3.897 -0.328
H -2.635 2.728 0.986
H -0.472 -1.758 1.650
H 1.047 -1.911 3.621
H 3.137 -0.589 3.668
H 3.708 0.885 1.764
H 2.176 1.025 -0.196

SMILES: C=C(/C=C\C#CC)Oc1ccccc1